# Conformers (calculated, isolated molecules, atoms numbered as in the SMILES, hydrogens last, from a machine-learned potential, ±0.4 kJ/mol)

## O=[N+]([O-])[C@@H]1CC[C@@H](C2CC2)C[C@H]1Cl

conformer  shape                                                                                                   ΔE (kJ/mol)
1          O1-N2-C4-C5 -107°; C6-C7-C8-C9 -154°; N2 on C4 equatorial; C8 on C7 equatorial; Cl13 on C12 equatorial  0.0
2          O1-N2-C4-C5 -105°; C6-C7-C8-C9 78°; N2 on C4 equatorial; C8 on C7 equatorial; Cl13 on C12 equatorial    7.3
3          O1-N2-C4-C5 110°; C6-C7-C8-C9 -82°                                                                      27.3
4          O1-N2-C4-C5 88°; C6-C7-C8-C9 -153°                                                                      29.6

## O=[N+]([O-])[C@@H]1CC[C@H](C2CC2)C[C@@H]1Cl

conformer  shape                                                                                            ΔE (kJ/mol)
1          O1-N2-C4-C5 74°; C6-C7-C8-C9 83°; N2 on C4 axial; C8 on C7 equatorial; Cl13 on C12 equatorial    0.0
2          O1-N2-C4-C5 4°; C6-C7-C8-C9 87°; N2 on C4 equatorial; C8 on C7 axial; Cl13 on C12 axial          4.3
3          O1-N2-C4-C5 75°; C6-C7-C8-C9 -148°; N2 on C4 axial; C8 on C7 equatorial; Cl13 on C12 equatorial  6.4
4          O1-N2-C4-C5 -175°; C6-C7-C8-C9 -7°; N2 on C4 equatorial; C8 on C7 axial; Cl13 on C12 axial       15.8
5          O1-N2-C4-C5 -178°; C6-C7-C8-C9 85°                                                               20.7

## O=[N+]([O-])[C@@H]1CC[C@H](C2CC2)C[C@H]1Cl

conformer  shape                                                                                           ΔE (kJ/mol)
1          O1-N2-C4-C5 130°; C6-C7-C8-C9 154°; N2 on C4 axial; C8 on C7 equatorial; Cl13 on C12 axial      0.0
2          O1-N2-C4-C5 72°; C6-C7-C8-C9 154°; N2 on C4 equatorial; C8 on C7 axial; Cl13 on C12 equatorial  0.5

## O=[N+]([O-])[C@@H]1CC[C@@H](O)C[C@@H]1[N+](=O)[O-]

conformer  shape                                                                                                                   ΔE (kJ/mol)
1          O1-N2-C4-C5 119°; C6-C7-O8-H20 -65°; C9-C10-N11-O12 21°; N2 on C4 axial; O8 on C7 axial; N11 on C10 equatorial          0.0
2          O1-N2-C4-C5 -18°; C6-C7-O8-H20 -173°; C9-C10-N11-O12 -127°; N2 on C4 equatorial; O8 on C7 equatorial; N11 on C10 axial  6.3
3          O1-N2-C4-C5 24°; C6-C7-O8-H20 -73°; C9-C10-N11-O12 -34°; N2 on C4 equatorial; O8 on C7 equatorial; N11 on C10 axial     14.2
4          O1-N2-C4-C5 -159°; C6-C7-O8-H20 55°; C9-C10-N11-O12 150°; N2 on C4 equatorial; O8 on C7 equatorial; N11 on C10 axial    18.0
5          O1-N2-C4-C5 -22°; C6-C7-O8-H20 -62°; C9-C10-N11-O12 -138°                                                               20.0